Conformers (computed, gas phase, atoms numbered as in the SMILES, hydrogens last, machine-learned potential, ±0.1 kcal/mol):

**O[C@@H](c1cccc2ncncc12)[C@@H]1CCN[C@H](S)OCC1**

| conformer | shape | energy above the lowest (kcal/mol) |
| --- | --- | --- |
| 1 | H22-O1-C2-C3 178°; O1-C2-C3-C4 18°; O1-C2-C13-C14 63°; N16-C17-S18-H36 164° | 0.00 |
| 2 | H22-O1-C2-C3 53°; O1-C2-C3-C4 46°; O1-C2-C13-C14 179°; N16-C17-S18-H36 164° | 0.74 |
| 3 | H22-O1-C2-C3 180°; O1-C2-C3-C4 34°; O1-C2-C13-C14 -60°; N16-C17-S18-H36 -42° | 1.53 |
| 4 | H22-O1-C2-C3 60°; O1-C2-C3-C4 20°; O1-C2-C13-C14 67°; N16-C17-S18-H36 -40° | 2.38 |
| 5 | H22-O1-C2-C3 175°; O1-C2-C3-C4 114°; O1-C2-C13-C14 -57°; N16-C17-S18-H36 -43° | 3.71 |

**O[C@@H](c1cccc2ncncc12)[C@H]1CCN[C@@H](S)OCC1**

| conformer | shape | energy above the lowest (kcal/mol) |
| --- | --- | --- |
| 1 | H22-O1-C2-C3 54°; O1-C2-C3-C4 42°; O1-C2-C13-C14 56°; N16-C17-S18-H36 40° | 0.00 |
| 2 | H22-O1-C2-C3 53°; O1-C2-C3-C4 42°; O1-C2-C13-C14 54°; N16-C17-S18-H36 -163° | 0.00 |
| 3 | H22-O1-C2-C3 -48°; O1-C2-C3-C4 105°; O1-C2-C13-C14 50°; N16-C17-S18-H36 170° | 0.24 |
| 4 | H22-O1-C2-C3 -121°; O1-C2-C3-C4 21°; O1-C2-C13-C14 -62°; N16-C17-S18-H36 166°; hydrogen bond O1-H···O19 1.91 Å | 0.85 |

**O[C@@H](c1cccc2ncncc12)[C@H]1CCN[C@H](S)OCC1**

| conformer | shape | energy above the lowest (kcal/mol) |
| --- | --- | --- |
| 1 | H22-O1-C2-C3 55°; O1-C2-C3-C4 -128°; O1-C2-C13-C14 60°; N16-C17-S18-H36 166° | 0.00 |
| 2 | H22-O1-C2-C3 56°; O1-C2-C3-C4 40°; O1-C2-C13-C14 59°; N16-C17-S18-H36 -43° | 0.90 |
| 3 | H22-O1-C2-C3 56°; O1-C2-C3-C4 -129°; O1-C2-C13-C14 59°; N16-C17-S18-H36 68° | 1.92 |
| 4 | H22-O1-C2-C3 65°; O1-C2-C3-C4 17°; O1-C2-C13-C14 -57°; N16-C17-S18-H36 71° | 1.99 |
| 5 | H22-O1-C2-C3 -60°; O1-C2-C3-C4 126°; O1-C2-C13-C14 -56°; N16-C17-S18-H36 -44° | 2.63 |

**COC(=O)Cc1c(F)sc(F)c1OC(F)(F)F**

| conformer | shape | energy above the lowest (kcal/mol) |
| --- | --- | --- |
| 1 | C1-O2-C3-O4 0°; O2-C3-C5-C6 171°; C3-C5-C6-C7 110°; C10-C12-O13-C14 86°; C12-O13-C14-F15 -61° | 0.00 |
| 2 | C1-O2-C3-O4 0°; O2-C3-C5-C6 -164°; C3-C5-C6-C7 -80°; C10-C12-O13-C14 91°; C12-O13-C14-F15 -60° | 0.08 |
| 3 | C1-O2-C3-O4 -1°; O2-C3-C5-C6 -32°; C3-C5-C6-C7 124°; C10-C12-O13-C14 88°; C12-O13-C14-F15 179° | 0.45 |
| 4 | C1-O2-C3-O4 2°; O2-C3-C5-C6 27°; C3-C5-C6-C7 -90°; C10-C12-O13-C14 88°; C12-O13-C14-F15 -180° | 0.61 |

**CC(=O)C[C@@H]1C[N@@]1OC(C)=O**

| conformer | shape | energy above the lowest (kcal/mol) |
| --- | --- | --- |
| 1 | C1-C2-C4-C5 100°; C2-C4-C5-C6 41°; C6-N7-O8-C9 150°; N7-O8-C9-C10 175° | 0.00 |
| 2 | C1-C2-C4-C5 -104°; C2-C4-C5-C6 156°; C6-N7-O8-C9 153°; N7-O8-C9-C10 177° | 0.10 |
| 3 | C1-C2-C4-C5 179°; C2-C4-C5-C6 -96°; C6-N7-O8-C9 144°; N7-O8-C9-C10 176° | 0.61 |